Electron affinities of radicals (calculated, gas phase, 298.15 K, from a machine-learned potential, ±0.5 kcal/mol)

| radical | anion | electron affinity (kcal/mol) |
| --- | --- | --- |
| CCC=CC(=O)[CH]Cl | CCC=CC(=O)[CH-]Cl | 47.6 |